# Bonds broken and formed, calculated (gas phase, 298.15 K, bond dissociation enthalpies in kJ/mol, ±2 kJ/mol)

C=C(C1CC1)C1CC1 + Cl → C=C(C1CC1)C1(Cl)CC1 + [H][H]; broken C-H in C=C(C1CC1)C1CC1 400.0, Cl-H in Cl 431.1; formed C-Cl in C=C(C1CC1)C1(Cl)CC1 332.9, H-H in [H][H] 435.4; ΔH 831.1 - 768.3 = 62.8 kJ/mol

C=C(C1CC1)[Si](C)(C)C + S → C=C(S)[Si](C)(C)C + C1CC1; broken C-C in C=C(C1CC1)[Si](C)(C)C 422.2, S-H in S 380.5; formed C-S in C=C(S)[Si](C)(C)C 333.2, C-H in C1CC1 454.7; ΔH 802.7 - 787.9 = 14.8 kJ/mol

C=C(CCO)C1CC1 + Br → C=C(Br)C1CC1 + CCO; broken C-C in C=C(CCO)C1CC1 413.1, Br-H in Br 364.7; formed C-Br in C=C(Br)C1CC1 326.4, C-H in CCO 426.3; ΔH 777.8 - 752.7 = 25.1 kJ/mol

C=C(CF)C1CC1 + ClCl → C=C(CF)C1(Cl)CC1 + Cl; broken C-H in C=C(CF)C1CC1 403.6, Cl-Cl in ClCl 242.0; formed C-Cl in C=C(CF)C1(Cl)CC1 334.8, H-Cl in Cl 431.1; ΔH 645.6 - 765.9 = -120.3 kJ/mol

C=C(COC)C1CC1 + [H][H] → C1CC1 + C=CCOC; broken C-C in C=C(COC)C1CC1 457.5, H-H in [H][H] 435.4; formed C-H in C1CC1 454.7, C-H in C=CCOC 456.5; ΔH 892.9 - 911.2 = -18.3 kJ/mol